Computed conformers (gas phase, atoms numbered as in the SMILES, hydrogens last, machine-learned potential, ±0.1 kcal/mol)

CS/N=C/C=C/N

{"conformer": "1", "shape": "C1-S2-N3-C4 -179°; N3-C4-C5-C6 180°; C5-C6-N7-H14 155°", "relative_energy_kcal_per_mol": 0.00}
{"conformer": "2", "shape": "C1-S2-N3-C4 -173°; N3-C4-C5-C6 6°; C5-C6-N7-H14 158°", "relative_energy_kcal_per_mol": 2.49}

C=C(C)c1nccc(N(C)C)n1

{"conformer": "1", "shape": "C1-C2-C4-N5 0°; C7-C8-N9-C10 12°", "relative_energy_kcal_per_mol": 0.00}
{"conformer": "2", "shape": "C1-C2-C4-N5 -179°; C7-C8-N9-C10 12°", "relative_energy_kcal_per_mol": 0.04}